Enthalpies of homolysis of O=C(C[N+](=O)[O-])OCO (computed, isolated molecules, 298.15 K, machine-learned potential, ±0.5 kcal/mol)

bond: radicals formed; enthalpy of homolysis (kcal/mol)
C-C: O=[C]OCO + [CH2][N+](=O)[O-]; 88.7
C-O: O=[C]C[N+](=O)[O-] + [O]CO; 98.9
C-O: [O]C(=O)C[N+](=O)[O-] + [CH2]O; 96.2
C-O: [CH2]OC(=O)C[N+](=O)[O-] + [OH]; 101.2
C-H: O=C([CH][N+](=O)[O-])OCO + [H]; 99.3
C-H: O=C(C[N+](=O)[O-])O[CH]O + [H]; 99.0
O-H: [O]COC(=O)C[N+](=O)[O-] + [H]; 107.7
C-N: [CH2]C(=O)OCO + O=[N+][O-]; 51.2